Calculated conformers (isolated molecules, atoms numbered as in the SMILES, hydrogens last, machine-learned potential, ±0.1 kcal/mol):

CN(C)[C@H]1c2csnc2[C@@H]1P(C)C

{"conformer": "1", "shape": "C1-N2-C4-C5 66°; C9-C10-P11-C12 -36°", "delta_e_kcal_per_mol": 0.00}
{"conformer": "2", "shape": "C1-N2-C4-C5 -176°; C9-C10-P11-C12 -36°", "delta_e_kcal_per_mol": 0.15}
{"conformer": "3", "shape": "C1-N2-C4-C5 -176°; C9-C10-P11-C12 73°", "delta_e_kcal_per_mol": 1.17}
{"conformer": "4", "shape": "C1-N2-C4-C5 -172°; C9-C10-P11-C12 71°", "delta_e_kcal_per_mol": 1.26}
{"conformer": "5", "shape": "C1-N2-C4-C5 -41°; C9-C10-P11-C12 -154°", "delta_e_kcal_per_mol": 1.88}

CN(C)[C@H]1c2n[nH]nc2OC[C@]2(S)OCCC[C@H]12

{"conformer": "1", "shape": "C1-N2-C4-C5 -64°; C11-C12-S13-H29 -49°; C11 on C12 equatorial; S13 on C12 axial; C4 on C18 axial", "delta_e_kcal_per_mol": 0.00}
{"conformer": "2", "shape": "C1-N2-C4-C5 36°; C11-C12-S13-H29 -103°; C11 on C12 axial; S13 on C12 equatorial; C4 on C18 equatorial", "delta_e_kcal_per_mol": 0.29}
{"conformer": "3", "shape": "C1-N2-C4-C5 -63°; C11-C12-S13-H29 104°; C11 on C12 equatorial; S13 on C12 axial; C4 on C18 axial", "delta_e_kcal_per_mol": 1.85}
{"conformer": "4", "shape": "C1-N2-C4-C5 168°; C11-C12-S13-H29 84°", "delta_e_kcal_per_mol": 2.77}

CN(C)[C@H]1c2n[nH]nc2OC[C@@]2(S)OCCC[C@H]12

{"conformer": "1", "shape": "C1-N2-C4-C5 78°; C11-C12-S13-H29 47°; C11 on C12 equatorial; S13 on C12 axial; C4 on C18 equatorial", "delta_e_kcal_per_mol": 0.00}
{"conformer": "2", "shape": "C1-N2-C4-C5 -60°; C11-C12-S13-H29 -175°; C11 on C12 equatorial; S13 on C12 axial; C4 on C18 equatorial", "delta_e_kcal_per_mol": 0.43}
{"conformer": "3", "shape": "C1-N2-C4-C5 79°; C11-C12-S13-H29 179°; C11 on C12 equatorial; S13 on C12 axial; C4 on C18 equatorial", "delta_e_kcal_per_mol": 1.46}
{"conformer": "4", "shape": "C1-N2-C4-C5 78°; C11-C12-S13-H29 -60°; C11 on C12 equatorial; S13 on C12 axial; C4 on C18 equatorial", "delta_e_kcal_per_mol": 1.83}
{"conformer": "5", "shape": "C1-N2-C4-C5 43°; C11-C12-S13-H29 34°; C11 on C12 equatorial; S13 on C12 axial; C4 on C18 equatorial", "delta_e_kcal_per_mol": 3.75}

CN(C)/C=C\[C@H]1CCCS[C@@H]1CNc1ccnnc1

{"conformer": "1", "shape": "C1-N2-C4-C5 -166°; C4-C5-C6-C7 142°; S10-C11-C12-N13 171°; C11-C12-N13-C14 -66°; C12-N13-C14-C15 -17°; C5 on C6 equatorial; C12 on C11 equatorial", "delta_e_kcal_per_mol": 0.00}
{"conformer": "2", "shape": "C1-N2-C4-C5 6°; C4-C5-C6-C7 110°; S10-C11-C12-N13 152°; C11-C12-N13-C14 -67°; C12-N13-C14-C15 -16°; C5 on C6 equatorial; C12 on C11 equatorial", "delta_e_kcal_per_mol": 0.58}
{"conformer": "3", "shape": "C1-N2-C4-C5 -24°; C4-C5-C6-C7 143°; S10-C11-C12-N13 64°; C11-C12-N13-C14 -179°; C12-N13-C14-C15 166°; C5 on C6 equatorial; C12 on C11 equatorial", "delta_e_kcal_per_mol": 0.78}
{"conformer": "4", "shape": "C1-N2-C4-C5 158°; C4-C5-C6-C7 126°; S10-C11-C12-N13 -74°; C11-C12-N13-C14 163°; C12-N13-C14-C15 -10°", "delta_e_kcal_per_mol": 2.99}
{"conformer": "5", "shape": "C1-N2-C4-C5 86°; C4-C5-C6-C7 -100°; S10-C11-C12-N13 -63°; C11-C12-N13-C14 -98°; C12-N13-C14-C15 -22°; C5 on C6 equatorial; C12 on C11 equatorial", "delta_e_kcal_per_mol": 3.30}